Calculated enthalpies of homolysis (isolated molecules, 298.15 K, ±2 kJ/mol)

**OCc1ccnc(S)n1**

bond	radicals formed	enthalpy of homolysis (kJ/mol)
C-O	[OH] + [CH2]c1ccnc(S)n1	355.8
C-C	[CH2]O + Sc1n[c]ccn1	408.5
C-S	OCc1ccn[c]n1 + [SH]	366.2
O-H	[O]Cc1ccnc(S)n1 + [H]	445.1
C-H	O[CH]c1ccnc(S)n1 + [H]	329.9
C-H	OCc1[c]cnc(S)n1 + [H]	482.7
C-H	OCc1c[c]nc(S)n1 + [H]	450.9
S-H	OCc1ccnc([S])n1 + [H]	375.6

**OCc1nccc(C(F)(F)F)n1**

bond	radicals formed	enthalpy of homolysis (kJ/mol)
C-O	[OH] + [CH2]c1nccc(C(F)(F)F)n1	356.3
C-C	[CH2]O + FC(F)(F)c1ccn[c]n1	421.5
C-C	OCc1n[c]ccn1 + F[C](F)F	426.6
C-F	OCc1nccc([C](F)F)n1 + [F]	492.0
O-H	[O]Cc1nccc(C(F)(F)F)n1 + [H]	457.4
C-H	O[CH]c1nccc(C(F)(F)F)n1 + [H]	332.2
C-H	OCc1n[c]cc(C(F)(F)F)n1 + [H]	449.9
C-H	OCc1nc[c]c(C(F)(F)F)n1 + [H]	487.6

**OCc1ncccn1**

bond	radicals formed	enthalpy of homolysis (kJ/mol)
C-O	[OH] + [CH2]c1ncccn1	359.0
C-C	[CH2]O + [c]1ncccn1	418.9
O-H	[O]Cc1ncccn1 + [H]	457.5
C-H	O[CH]c1ncccn1 + [H]	334.8
C-H	OCc1n[c]ccn1 + [H]	447.0
C-H	OCc1nc[c]cn1 + [H]	481.6

**Oc1ccnc(-c2ccncc2)n1**

bond	radicals formed	enthalpy of homolysis (kJ/mol)
C-O	[OH] + [c]1ccnc(-c2ccncc2)n1	485.1
C-C	Oc1ccn[c]n1 + [c]1ccncc1	488.5
O-H	[O]c1ccnc(-c2ccncc2)n1 + [H]	435.0
C-H	Oc1[c]cnc(-c2ccncc2)n1 + [H]	487.8
C-H	Oc1c[c]nc(-c2ccncc2)n1 + [H]	451.4
C-H	Oc1ccnc(-c2[c]cncc2)n1 + [H]	478.1
C-H	Oc1ccnc(-c2c[c]ncc2)n1 + [H]	450.0

**Oc1ccnc(S)n1**

bond	radicals formed	enthalpy of homolysis (kJ/mol)
C-O	[OH] + Sc1n[c]ccn1	487.8
C-S	Oc1ccn[c]n1 + [SH]	366.1
O-H	[O]c1ccnc(S)n1 + [H]	430.5
C-H	Oc1[c]cnc(S)n1 + [H]	489.0
C-H	Oc1c[c]nc(S)n1 + [H]	452.9
S-H	Oc1ccnc([S])n1 + [H]	375.7

**Oc1nccc(-c2ccncc2)n1**

bond	radicals formed	enthalpy of homolysis (kJ/mol)
C-O	[OH] + [c]1nccc(-c2ccncc2)n1	494.5
C-C	Oc1n[c]ccn1 + [c]1ccncc1	474.8
O-H	[O]c1nccc(-c2ccncc2)n1 + [H]	436.6
C-H	Oc1n[c]cc(-c2ccncc2)n1 + [H]	451.2
C-H	Oc1nc[c]c(-c2ccncc2)n1 + [H]	480.5
C-H	Oc1nccc(-c2[c]cncc2)n1 + [H]	471.9
C-H	Oc1nccc(-c2c[c]ncc2)n1 + [H]	450.2

**Oc1ncccn1**

bond	radicals formed	enthalpy of homolysis (kJ/mol)
C-O	[OH] + [c]1ncccn1	493.7
O-H	[O]c1ncccn1 + [H]	434.8
C-H	Oc1n[c]ccn1 + [H]	447.7
C-H	Oc1nc[c]cn1 + [H]	485.5

**Sc1nccc(-c2cccs2)n1**

bond	radicals formed	enthalpy of homolysis (kJ/mol)
C-S	[SH] + [c]1nccc(-c2cccs2)n1	365.2
C-C	Sc1n[c]ccn1 + [c]1cccs1	506.1
S-H	[S]c1nccc(-c2cccs2)n1 + [H]	374.5
C-H	Sc1n[c]cc(-c2cccs2)n1 + [H]	449.1
C-H	Sc1nc[c]c(-c2cccs2)n1 + [H]	479.8
C-H	Sc1nccc(-c2[c]ccs2)n1 + [H]	481.8
C-H	Sc1nccc(-c2c[c]cs2)n1 + [H]	484.2
C-H	Sc1nccc(-c2cc[c]s2)n1 + [H]	491.8